Tautomeric equilibria (computed, isolated molecules, 298.15 K, ±0.4 kcal/mol):

tautomer A: tautomer B, ΔH (A to B) (kcal/mol), ΔG (A to B) (kcal/mol)
- NCC(=O)CC=CO: NCC(=O)CCC=O, -7.2, -7.9
- N=CC(O)CC=CO: NCC(=O)CCC=O, -14.1, -15.7
- NC=C(O)CCC=O: NCC(=O)CCC=O, -7.3, -8.3
- NCC(O)=CCC=O: NCC(=O)CCC=O, -10.0, -10.3